**Computed enthalpies of homolysis of CC(=O)Nc1cnc(O)cn1 (gas phase, 298.15 K, from a machine-learned potential, ±2 kJ/mol)**

bond,radicals formed,enthalpy of homolysis (kJ/mol)
C-N,C[C]=O + [NH]c1cnc(O)cn1,351.2
C-C,[CH3] + O=[C]Nc1cnc(O)cn1,373.1
O-H,CC(=O)Nc1cnc([O])cn1 + [H],381.9
C-H,[CH2]C(=O)Nc1cnc(O)cn1 + [H],409.9
N-H,CC(=O)[N]c1cnc(O)cn1 + [H],422.9
C-H,CC(=O)Nc1cnc(O)[c]n1 + [H],455.1
C-H,CC(=O)Nc1[c]nc(O)cn1 + [H],461.7
C-N,CC([NH])=O + Oc1cn[c]cn1,463.3
C-O,CC(=O)Nc1cn[c]cn1 + [OH],477.6